**Computed geometry and vibrations of CO[C@H]1N[C@H]2[C@@H](N(C)C)C[C@](N)([Si](C)(C)C)CO[C@]2(N(C)C)O1, C15H34N4O3Si (gas phase, Å, at the energy minimum)**

57
CO[C@H]1N[C@H]2[C@@H](N(C)C)C[C@](N)([Si](C)(C)C)CO[C@]2(N(C)C)O1
Si 1.2135 -2.8394 -0.1540
C 0.3776 0.3240 -1.0782
H 3.1507 -2.0081 1.8072
H -4.4774 2.0431 -1.4395
C -0.8929 0.2544 -0.2181
C -2.9783 0.8906 0.3899
H -1.0031 -2.5831 -1.3061
H 2.8838 -4.1713 1.1411
C 0.8907 -0.8898 2.0201
H 1.5425 -5.1641 0.5857
H -1.2120 -3.0085 0.3993
H -5.3823 2.9686 -0.2208
C 2.1702 -2.9291 -1.7555
H 0.2815 0.7250 -3.7877
H 1.3276 -4.1245 1.9847
N 3.0547 -1.3552 1.0379
H 0.9695 -1.7735 2.6561
H 1.6817 3.0090 -2.6902
H -5.4874 1.1950 -0.2468
H 1.8497 0.9306 0.3723
H 2.0956 -3.9290 -2.1868
C -0.5986 -3.1778 -0.4866
H -0.0514 2.8095 0.0185
C -0.2895 1.8844 3.2147
H 2.3144 2.3117 -1.2048
H -1.7996 1.9601 -0.8286
H 3.2229 -2.7104 -1.5778
H 3.4367 -0.4716 1.3640
C 1.8027 -4.1900 1.0040
N -0.0743 1.6686 1.7843
H -0.1499 0.9568 3.7621
H 2.4697 -0.0919 -0.9272
O -0.4997 -0.6098 1.9901
H -0.7008 -4.2285 -0.7681
C 1.6218 -1.1676 0.6910
H 0.2940 -0.5027 -1.8007
H 2.3889 1.3892 -2.7211
N 0.4437 1.5812 -1.8497
O -3.7495 2.0368 0.5106
H -1.3388 3.2685 1.1706
C -0.8601 0.5646 1.3021
H -1.1854 -0.7946 -0.1941
H -3.6236 0.0122 0.2707
C 1.6314 0.0550 -0.2456
H 1.7944 -2.2226 -2.4973
C -0.3027 2.9187 1.0715
C -4.8306 2.0532 -0.4072
C -0.2537 1.4192 -3.1213
H -0.3253 2.3851 -3.6202
C 1.7815 2.0844 -2.1234
H 0.3525 3.6750 1.5023
H 1.4264 -0.0697 2.5098
H -1.2966 2.2600 3.4224
N -2.0504 0.9816 -0.7187
H 0.4390 2.6154 3.5620
O -2.2400 0.7450 1.5837
H -1.2556 1.0360 -2.9528

Frequencies (harmonic, cm-1): 30, 50, 58, 68, 72, 88, 104, 126, 135, 141, 144, 158, 174, 176, 184, 210, 211, 217, 221, 233, 240, 248, 261, 265, 271, 278, 298, 300, 313, 315, 323, 342, 363, 370, 384, 390, 426, 438, 454, 475, 486, 535, 543, 588, 602, 617, 655, 667, 684, 694, 701, 706, 729, 746, 768, 770, 843, 860, 865, 872, 887, 919, 931, 942, 960, 999, 1024, 1038, 1053, 1068, 1069, 1080, 1091, 1095, 1102, 1108, 1124, 1129, 1138, 1150, 1158, 1172, 1187, 1188, 1202, 1206, 1221, 1240, 1243, 1275, 1281, 1284, 1284, 1291, 1293, 1300, 1314, 1329, 1359, 1364, 1380, 1389, 1399, 1413, 1421, 1426, 1442, 1445, 1456, 1459, 1465, 1467, 1471, 1473, 1476, 1478, 1481, 1486, 1489, 1492, 1495, 1501, 1502, 1510, 1516, 1519, 1521, 1524, 1527, 1547, 1649, 2936, 2942, 2956, 2977, 3002, 3008, 3009, 3018, 3022, 3026, 3026, 3028, 3073, 3079, 3080, 3084, 3084, 3092, 3093, 3096, 3100, 3103, 3105, 3116, 3116, 3122, 3124, 3140, 3148, 3149, 3154, 3449, 3492, 3547
Zero-point energy: 13.694 eV
Entropy at 298.15 K (vibrations below 60 cm^-1 counted as 60): 722.4 J/(mol K)
Rotational constants (GHz): 0.345, 0.187, 0.174